# Calculated proton affinities (gas phase, 298.15 K, ±2 kJ/mol)

## CC(C)c1cccc(O)c1

ion formed: atom, proton affinity (kJ/mol)
CC(C)c1cccc([OH2+])c1: O, 756.4

## CC(C)c1cccc(S)c1

CC(C)c1cccc([SH2+])c1: S, 801.8